## Weakest bonds of unstable molecules, calculated (gas phase, 298.15 K, ±2 kJ/mol)

{"molecule": "CC(C)CC(=O)OO[N+](=O)[O-]", "weakest_bond": "N-O", "bond_dissociation_enthalpy_kj_per_mol": 121}
{"molecule": "O=CC1CCN([N+](=O)[O-])C(=O)C1", "weakest_bond": "N-N", "bond_dissociation_enthalpy_kj_per_mol": 186}
{"molecule": "N#CCOO", "weakest_bond": "O-O", "bond_dissociation_enthalpy_kj_per_mol": 192}
{"molecule": "C=CCOO", "weakest_bond": "O-O", "bond_dissociation_enthalpy_kj_per_mol": 187}
{"molecule": "COOc1ccc(SC)cc1", "weakest_bond": "O-O", "bond_dissociation_enthalpy_kj_per_mol": 54}
{"molecule": "CC(OO)P(C)C", "weakest_bond": "O-O", "bond_dissociation_enthalpy_kj_per_mol": 148}
{"molecule": "CN(C)c1ccc(N[N+](=O)[O-])cc1", "weakest_bond": "N-N", "bond_dissociation_enthalpy_kj_per_mol": 135}